Computed reaction enthalpies from bond strengths (isolated molecules, 298.15 K, bond dissociation enthalpies in kJ/mol, ±3 kJ/mol)

COC(=O)CCCCCc1ccccc1 + [H][H] (hydrogen) -> CCCCCc1ccccc1 + COC=O (methyl formate)
Broken: C-C in COC(=O)CCCCCc1ccccc1 396.1, H-H in [H][H] (hydrogen) 435.4
Formed: C-H in CCCCCc1ccccc1 424.2, C-H in COC=O (methyl formate) 415.9
ΔH = 831.5 - 840.1 = -8.6 kJ/mol